## Reaction energies, computed (isolated molecules, 298.15 K, from a machine-learned potential, ±0.8 kcal/mol)

reaction                                                                                                      ΔH (kcal/mol)
Nc1cn(C(=O)O)nn1 + methylamine (CN) = CNC(=O)n1cc(N)nn1 + water (O)                                           -11.4
Nc1cn(C(=O)O)nn1 + nitric acid (O[N+](=O)[O-]) = Nc1nnn(C(=O)O)c1[N+](=O)[O-] + water (O)                     -18.4
N#CC=Cc1ccc(N)cc1 + water (O) = N#CC(O)Cc1ccc(N)cc1                                                           -3.6
N#CC=Cc1ccc(N)cc1 + 1,3-butadiene (C=CC=C) = N#CC1CC=CCC1c1ccc(N)cc1                                          -35.0
O=C(C=CCO)Oc1ccccc1 + water (O) = O=C(CC(O)CO)Oc1ccccc1                                                       -12.0
O=C(C=CCO)Oc1ccccc1 + bromine (BrBr) = O=C(Oc1ccccc1)C(Br)C(Br)CO                                             -24.1
C=CC(CC(C)=O)OC(=O)CCCO = C=CC(CC(C)=O)OC(=O)CCC=O + hydrogen ([H][H])                                        16.9
C=CC(CC(C)=O)OC(=O)CCCO + methanol (CO) = C=CC(CC(C)(O)OC)OC(=O)CCCO                                          -8.6
CC(=O)OOC(=O)CC(F)(F)F + methane (C) = CC(=O)OOC(C)=O + CC(F)(F)F                                             -4.6
CC(=O)OOC(=O)CC(F)(F)F + chlorine (ClCl) = O=C(CCl)OOC(=O)CC(F)(F)F + hydrogen chloride (Cl)                  -20.9
CS(=O)(=O)COS(=O)(=O)c1ccccc1 + chlorine (ClCl) = CS(=O)(=O)C(Cl)OS(=O)(=O)c1ccccc1 + hydrogen chloride (Cl)  -25.7
CS(=O)(=O)COS(=O)(=O)c1ccccc1 + chlorine (ClCl) = CS(=O)(=O)COS(=O)(=O)c1ccc(Cl)cc1 + hydrogen chloride (Cl)  -28.9